## Computed effects of one substituent (isolated molecules, 298.15 K, machine-learned potential, ±0.5 kcal/mol)

### Bond dissociation enthalpy

| substituent | molecule | product | bond dissociation enthalpy (kcal/mol) |
| --- | --- | --- | --- |
| methylsulfonyl | CC(Cl)CS(C)(=O)=O | C[C](Cl)CS(C)(=O)=O + [H] | 93.8 |
| tert-butyl | CC(Cl)CC(C)(C)C | C[C](Cl)CC(C)(C)C + [H] | 94.2 |
| chloro | CC(Cl)CCl | C[C](Cl)CCl + [H] | 95.4 |
| dimethylamino | CC(Cl)CN(C)C | C[C](Cl)CN(C)C + [H] | 95.5 |
| trifluoromethyl | CC(Cl)CC(F)(F)F | C[C](Cl)CC(F)(F)F + [H] | 95.7 |
| carbamoyl | CC(Cl)CC(N)=O | C[C](Cl)CC(N)=O + [H] | 96.0 |
| isopropyl | CC(C)CC(C)Cl | C[C](Cl)CC(C)C + [H] | 96.0 |
| acetoxy | CC(=O)OCC(C)Cl | C[C](Cl)COC(C)=O + [H] | 96.2 |
| H | CC(C)Cl | C[C](C)Cl + [H] | 96.2 |
| ethyl | CCCC(C)Cl | CCC[C](C)Cl + [H] | 96.4 |
| hydroxymethyl | CC(Cl)CCO | C[C](Cl)CCO + [H] | 96.5 |
| methyl | CCC(C)Cl | CC[C](C)Cl + [H] | 96.6 |
| methoxy | COCC(C)Cl | COC[C](C)Cl + [H] | 97.0 |
| amino | CC(Cl)CN | C[C](Cl)CN + [H] | 97.1 |
| methoxycarbonyl | COC(=O)CC(C)Cl | COC(=O)C[C](C)Cl + [H] | 97.3 |
| cyano | CC(Cl)CC#N | C[C](Cl)CC#N + [H] | 97.3 |
| ethynyl | C#CCC(C)Cl | C#CC[C](C)Cl + [H] | 97.4 |
| acetamido | CC(=O)NCC(C)Cl | C[C](Cl)CNC(C)=O + [H] | 97.5 |
| carboxy | CC(Cl)CC(=O)O | C[C](Cl)CC(=O)O + [H] | 97.5 |
| hydroxy | CC(Cl)CO | C[C](Cl)CO + [H] | 97.8 |

| substituent | molecule | product | bond dissociation enthalpy (kcal/mol) |
| --- | --- | --- | --- |
| isopropyl | CC(C)CN(C)C(=O)CS | CC(C)CN(C)[C]=O + [CH2]S | 77.7 |
| H | CN(C)C(=O)CS | CN(C)[C]=O + [CH2]S | 78.0 |
| methylthio | CSCN(C)C(=O)CS | CSCN(C)[C]=O + [CH2]S | 78.2 |
| 2-hydroxyethyl | CN(CCCO)C(=O)CS | CN([C]=O)CCCO + [CH2]S | 78.3 |
| dimethylamino | CN(C)CN(C)C(=O)CS | CN(C)CN(C)[C]=O + [CH2]S | 78.4 |
| 4-methoxyphenyl | COc1ccc(CN(C)C(=O)CS)cc1 | COc1ccc(CN(C)[C]=O)cc1 + [CH2]S | 78.4 |
| phenyl | CN(Cc1ccccc1)C(=O)CS | CN([C]=O)Cc1ccccc1 + [CH2]S | 78.5 |
| vinyl | C=CCN(C)C(=O)CS | C=CCN(C)[C]=O + [CH2]S | 78.6 |
| trimethylsilyl | CN(C[Si](C)(C)C)C(=O)CS | CN([C]=O)C[Si](C)(C)C + [CH2]S | 78.9 |
| fluoro | CN(CF)C(=O)CS | CN([C]=O)CF + [CH2]S | 78.9 |
| propargyl | C#CCCN(C)C(=O)CS | C#CCCN(C)[C]=O + [CH2]S | 79.1 |
| cyano | CN(CC#N)C(=O)CS | CN([C]=O)CC#N + [CH2]S | 79.4 |
| carboxy | CN(CC(=O)O)C(=O)CS | CN([C]=O)CC(=O)O + [CH2]S | 79.4 |
| mercapto | CN(CS)C(=O)CS | CN([C]=O)CS + [CH2]S | 79.6 |
| methoxycarbonyl | COC(=O)CN(C)C(=O)CS | COC(=O)CN(C)[C]=O + [CH2]S | 79.6 |
| chloro | CN(CCl)C(=O)CS | CN([C]=O)CCl + [CH2]S | 79.7 |
| acetyl | CC(=O)CN(C)C(=O)CS | CC(=O)CN(C)[C]=O + [CH2]S | 79.7 |
| acetamido | CC(=O)NCN(C)C(=O)CS | CC(=O)NCN(C)[C]=O + [CH2]S | 79.8 |
| bromo | CN(CBr)C(=O)CS | CN([C]=O)CBr + [CH2]S | 80.1 |
| nitro | CN(C[N+](=O)[O-])C(=O)CS | CN([C]=O)C[N+](=O)[O-] + [CH2]S | 80.3 |

### Deprotonation enthalpy

| substituent | molecule | product | deprotonation enthalpy (kcal/mol) |
| --- | --- | --- | --- |
| methylsulfonyl | CS(=O)(=O)COC(=O)C(O)c1ccccc1 | CS(=O)(=O)COC(=O)[C-](O)c1ccccc1 | 339.6 |
| nitro | O=C(OC[N+](=O)[O-])C(O)c1ccccc1 | O=C(OC[N+](=O)[O-])[C-](O)c1ccccc1 | 340.7 |
| cyano | N#CCOC(=O)C(O)c1ccccc1 | N#CCOC(=O)[C-](O)c1ccccc1 | 342.5 |
| chloro | O=C(OCCl)C(O)c1ccccc1 | O=C(OCCl)[C-](O)c1ccccc1 | 344.5 |
| carbamoyl | NC(=O)COC(=O)C(O)c1ccccc1 | NC(=O)COC(=O)[C-](O)c1ccccc1 | 344.7 |
| formyl | O=CCOC(=O)C(O)c1ccccc1 | O=CCOC(=O)[C-](O)c1ccccc1 | 344.8 |
| trifluoromethyl | O=C(OCC(F)(F)F)C(O)c1ccccc1 | O=C(OCC(F)(F)F)[C-](O)c1ccccc1 | 345.2 |
| hydroxymethyl | O=C(OCCO)C(O)c1ccccc1 | O=C(OCCO)[C-](O)c1ccccc1 | 345.6 |
| acetyl | CC(=O)COC(=O)C(O)c1ccccc1 | CC(=O)COC(=O)[C-](O)c1ccccc1 | 345.9 |
| fluoro | O=C(OCF)C(O)c1ccccc1 | O=C(OCF)[C-](O)c1ccccc1 | 346.0 |
| acetamido | CC(=O)NCOC(=O)C(O)c1ccccc1 | CC(=O)NCOC(=O)[C-](O)c1ccccc1 | 346.6 |
| acetoxy | CC(=O)OCOC(=O)C(O)c1ccccc1 | CC(=O)OCOC(=O)[C-](O)c1ccccc1 | 348.0 |
| methylthio | CSCOC(=O)C(O)c1ccccc1 | CSCOC(=O)[C-](O)c1ccccc1 | 349.1 |
| aminomethyl | NCCOC(=O)C(O)c1ccccc1 | NCCOC(=O)[C-](O)c1ccccc1 | 351.0 |
| phenyl | O=C(OCc1ccccc1)C(O)c1ccccc1 | O=C(OCc1ccccc1)[C-](O)c1ccccc1 | 351.4 |
| amino | NCOC(=O)C(O)c1ccccc1 | NCOC(=O)[C-](O)c1ccccc1 | 352.6 |
| tert-butyl | CC(C)(C)COC(=O)C(O)c1ccccc1 | CC(C)(C)COC(=O)[C-](O)c1ccccc1 | 352.9 |
| isopropyl | CC(C)COC(=O)C(O)c1ccccc1 | CC(C)COC(=O)[C-](O)c1ccccc1 | 353.1 |
| ethyl | CCCOC(=O)C(O)c1ccccc1 | CCCOC(=O)[C-](O)c1ccccc1 | 353.1 |
| cyclopropyl | O=C(OCC1CC1)C(O)c1ccccc1 | O=C(OCC1CC1)[C-](O)c1ccccc1 | 353.9 |